Calculated bond lengths and angles of C[Si](C)(C)c1cnc(/C=C/c2ccncc2)[nH]1 (isolated molecules, atoms numbered as in the SMILES, hydrogens last):

bond: length (Å)
C1-Si2: 1.868
Si2-C3: 1.868
Si2-C4: 1.862
Si2-C5: 1.859
C5:C6: 1.381
C6:N7: 1.367
N7:C8: 1.321
C8-C9: 1.448
C9=C10: 1.342
C10-C11: 1.461
C11:C12: 1.395
C12:C13: 1.389
C13:N14: 1.334
N14:C15: 1.338
C15:C16: 1.385
C8:N17: 1.363
N17:C5: 1.383
C16:C11: 1.398
C1-H18: 1.090
C1-H19: 1.092
C1-H20: 1.091
C3-H21: 1.092
C3-H22: 1.090
C3-H23: 1.091
C4-H24: 1.091
C4-H25: 1.090
C4-H26: 1.090
C6-H27: 1.077
C9-H28: 1.084
C10-H29: 1.084
C12-H30: 1.082
C13-H31: 1.082
C15-H32: 1.082
C16-H33: 1.081
N17-H34: 1.004

angle: value (degrees)
C1-Si2-C3: 109.2
C1-Si2-C4: 110.9
C1-Si2-C5: 109.4
C3-Si2-C4: 110.7
C3-Si2-C5: 109.6
C4-Si2-C5: 106.9
Si2-C5-C6: 130.7
Si2-C5-N17: 126.3
C6-C5-N17: 103.0
C5-C6-N7: 112.2
C6-N7-C8: 105.1
N7-C8-C9: 126.8
N7-C8-N17: 110.9
C9-C8-N17: 122.4